Calculated isomers (isolated molecules, 298.15 K):

C10H15NO (±0.02 eV):

isomer                             relative enthalpy (eV)
CC(=O)N[C@@H]1C[C@@H]1/C=C/C1CC1   1.480
NC(=O)/C=C/[C@@H]1C[C@H]1C1CCC1    1.116
C=C(C)/C=C/[C@@H]1C[C@@H]1NC(C)=O  0.942
N#CC[C@H]1CC[C@H]([C@@H]2CO2)CC1   0.707
C#C[C@H]1CC[C@@H](NC(C)=O)CC1      0.534
N[C@H]1CC[C@H](c2ccco2)CC1         0.000

C14H19N3O2 (±0.04 eV):

isomer                                           relative enthalpy (eV)
C#CNCC/C(=C/[C@@H]1CCC[C@H]1CO)c1conn1           5.669
C#C[C@@H](OCOc1cc[nH]c1CN)[C@@]12CCC[C@@H]1N2    5.059
C=C[C@@H]1C[C@@H](OCc2cnccc2C(C)=O)[C@H](N)N1    2.757
O=C(O[C@@H]1CC[C@H]2CCN[C@H]2CC1)c1cccnn1        2.419
O=C(c1nnco1)[C@@H]1C[C@@H]2NCC[C@H]3CCC[C@]32C1  2.299
CCc1cc(NC(C)=O)c(C)c(/C(=C/N)C(N)=O)c1           0.000

C10H6F3NO (±0.03 eV):

isomer                         relative enthalpy (eV)
FC(F)(F)Oc1cccc2ncccc12        0.171
FC(F)(F)Oc1ccnc2ccccc12        0.150
O=Cc1c[nH]c2cc(C(F)(F)F)ccc12  0.062
Oc1ccc2ccc(C(F)(F)F)nc2c1      0.000

C10H16F3NO4 (±0.012 eV):

isomer                                          relative enthalpy (eV)
CCO[C@@]1(C(F)(F)F)CCC[C@@H](CC[N+](=O)[O-])O1  0.185
CCO[C@@]1(C(F)(F)F)CCC[C@H](CC[N+](=O)[O-])O1   0.000

C14H26N4O3S2 (±0.014 eV):

isomer                                               relative enthalpy (eV)
CN(CS(=O)(=O)N[C@@H]1N[C@@H](C(C)(C)C)CCCS1)c1ncco1  0.006
CN(CS(=O)(=O)N[C@@H]1N[C@H](C(C)(C)C)CCCS1)c1ncco1   0.000

C9H12O2S (±0.01 eV):

isomer                           relative enthalpy (eV)
C=CO[C@@H](C#CC)/C=C\[S@](C)=O   0.123
C=CO[C@@H](C#CC)/C=C\[S@@](C)=O  0.118
C=CO[C@@H](C#CC)/C=C/[S@@](C)=O  0.005
C=CO[C@@H](C#CC)/C=C/[S@](C)=O   0.000

C8H14O (±0.008 eV):

isomer             relative enthalpy (eV)
CC(=O)/C=C\CC(C)C  0.099
CC(=O)/C=C/CC(C)C  0.000

C10H12FNS (±0.02 eV):

isomer                      relative enthalpy (eV)
C=C[C@@H](CF)N/C=C\c1cccs1  1.124
CN(/C=C/S)Cc1ccc(F)cc1      0.637
C/N=C(/CSC)c1ccc(F)cc1      0.325
C/N=C(\Cc1ccc(F)cc1)SC      0.160
CN(C)C(=S)Cc1ccc(F)cc1      0.000